Proton affinities, computed (isolated molecules, 298.15 K, from a machine-learned potential, ±2 kJ/mol)

**COC(=O)C1CN(SC)CCO1**

ion formed,atom,proton affinity (kJ/mol)
COC(=O)C1C[NH+](SC)CCO1,N,915.6
COC(=O)C1CN([SH+]C)CCO1,S,843.2
COC(=O)C1CN(SC)CC[OH+]1,O,841.2
C[OH+]C(=O)C1CN(SC)CCO1,O,787.2

**COC(=O)C1CN([N+](=O)[O-])CCO1**

ion formed,atom,proton affinity (kJ/mol)
COC(=O)C1C[NH+]([N+](=O)[O-])CCO1,N,844.8
COC(=[OH+])C1CN([N+](=O)[O-])CCO1,O,832.2
COC(=O)C1CN([N+](=O)[O-])CC[OH+]1,O,797.2
C[OH+]C(=O)C1CN([N+](=O)[O-])CCO1,O,751.3

**COC(=O)C1CN(c2ccccc2)CCO1**

ion formed,atom,proton affinity (kJ/mol)
COC(=O)C1C[NH+](c2ccccc2)CCO1,N,963.6
COC(=O)C1CN(c2ccccc2)CC[OH+]1,O,843.9
C[OH+]C(=O)C1CN(c2ccccc2)CCO1,O,788.4

**COC(=O)C1CNCCO1**

ion formed,atom,proton affinity (kJ/mol)
COC(=O)C1C[NH2+]CCO1,N,953.7
COC(=[OH+])C1CNCCO1,O,872.4
COC(=O)C1CNCC[OH+]1,O,850.7

**COC(=O)N1CCOC(Br)C1**

ion formed,atom,proton affinity (kJ/mol)
COC(=[OH+])N1CCOC(Br)C1,O,871.0
C[OH+]C(=O)N1CCOC(Br)C1,O,785.1
COC(=O)N1CC[OH+]C(Br)C1,O,769.4

**COC(=O)N1CCOC(C(=O)O)C1**

ion formed,atom,proton affinity (kJ/mol)
COC(=[OH+])N1CCOC(C(=O)O)C1,O,892.7
C[OH+]C(=O)N1CCOC(C(=O)O)C1,O,819.0
COC(=O)N1CC[OH+]C(C(=O)O)C1,O,814.9

**COC(=O)N1CCOC(C(C)(C)C)C1**

ion formed,atom,proton affinity (kJ/mol)
COC(=[OH+])N1CCOC(C(C)(C)C)C1,O,882.2
COC(=O)N1CC[OH+]C(C(C)(C)C)C1,O,832.3
C[OH+]C(=O)N1CCOC(C(C)(C)C)C1,O,766.6

**COC(=O)N1CCOC(C(C)=O)C1**

ion formed,atom,proton affinity (kJ/mol)
COC(=[OH+])N1CCOC(C(C)=O)C1,O,872.1
COC(=O)N1CCOC(C(C)=[OH+])C1,O,851.6
COC(=O)N1CC[OH+]C(C(C)=O)C1,O,830.4

**COC(=O)N1CCOC(C(C)C)C1**

ion formed,atom,proton affinity (kJ/mol)
COC(=[OH+])N1CCOC(C(C)C)C1,O,878.7
COC(=O)N1CC[OH+]C(C(C)C)C1,O,825.3
C[OH+]C(=O)N1CCOC(C(C)C)C1,O,764.6

**COC(=O)N1CCOC(C2CC2)C1**

ion formed,atom,proton affinity (kJ/mol)
COC(=[OH+])N1CCOC(C2CC2)C1,O,878.9
COC(=O)N1CC[OH+]C(C2CC2)C1,O,835.5
C[OH+]C(=O)N1CCOC(C2CC2)C1,O,766.8

**COC(=O)N1CCOC(Cc2ccccc2)C1**

ion formed,atom,proton affinity (kJ/mol)
COC(=[OH+])N1CCOC(Cc2ccccc2)C1,O,887.7
COC(=O)N1CC[OH+]C(Cc2ccccc2)C1,O,843.1
C[OH+]C(=O)N1CCOC(Cc2ccccc2)C1,O,803.7

**COC(=O)N1CCOC(N(C)C)C1**

ion formed,atom,proton affinity (kJ/mol)
COC(=O)N1CCOC([NH+](C)C)C1,N,973.8
COC(=[OH+])N1CCOC(N(C)C)C1,O,881.4